## Calculated electron affinities of radicals (gas phase, 298.15 K, ±1.9 kJ/mol)

| radical | anion | electron affinity (kJ/mol) |
| --- | --- | --- |
| C=C(C)C1=N[N]C=C1 | C=C(C)c1cc[n-]n1 | 272 |